Computed positions (nm), relaxed molecules. Atoms in the order of the SMILES, hydrogens last

23
C7H10O5S
C -0.1953 -0.1081 -0.2841
C -0.1171 -0.1408 -0.1821
O -0.0752 -0.0444 -0.0930
C -0.0046 -0.0894 0.0186
C -0.0166 0.0068 0.1318
C -0.0871 0.1197 0.1242
C -0.0977 0.2152 0.2363
O -0.1593 0.3185 0.2303
O -0.0310 0.1763 0.3468
S 0.1711 -0.1146 -0.0236
C 0.2210 0.0431 -0.0847
O 0.2399 -0.1426 0.0990
O 0.1747 -0.2083 -0.1321
H -0.2264 -0.1848 -0.3530
H -0.2279 -0.0064 -0.2998
H -0.0801 -0.2405 -0.1637
H -0.0356 -0.1898 0.0500
H 0.0370 -0.0195 0.2220
H -0.1411 0.1474 0.0349
H -0.0449 0.2460 0.4121
H 0.1568 0.0699 -0.1681
H 0.3237 0.0301 -0.1177
H 0.2153 0.1160 -0.0044

Bonds of each atom but hydrogen, with their lengths:
C1: C2 0.1326, H14 0.1077, H15 0.1079
C2: C1 0.1326, O3 0.1378, H16 0.1079
O3: C2 0.1378, C4 0.1395
C4: O3 0.1395, C5 0.1490, S10 0.1824, H17 0.1097
C5: C4 0.1490, C6 0.1333, H18 0.1082
C6: C5 0.1333, C7 0.1476, H19 0.1080
C7: C6 0.1476, O8 0.1204, O9 0.1348
O8: C7 0.1204
O9: C7 0.1348, H20 0.0965
S10: C4 0.1824, C11 0.1763, O12 0.1433, O13 0.1434
C11: S10 0.1763, H21 0.1086, H22 0.1087, H23 0.1086
O12: S10 0.1433
O13: S10 0.1434

Double bonds: C1=C2, C5=C6, C7=O8, S10=O12, S10=O13

C4 [C@H]: H17, C5, S10 anticlockwise seen from O3
C5=C6 E: C4 and C7 on opposite sides

SMILES: C=CO[C@H](/C=C/C(=O)O)S(C)(=O)=O

19
C7H9NO2
C -0.2050 -0.2062 -0.1623
O -0.1051 -0.1718 -0.0660
C -0.0284 -0.0667 -0.1003
O -0.0409 -0.0066 -0.2037
C 0.0746 -0.0377 0.0081
C 0.1617 0.0787 -0.0297
C 0.1574 0.1953 0.0355
N 0.0734 0.2173 0.1436
C 0.0089 0.1081 0.1991
C 0.0077 -0.0123 0.1410
H -0.2583 -0.2907 -0.1202
H -0.1588 -0.2331 -0.2569
H -0.2725 -0.1224 -0.1784
H 0.1339 -0.1296 0.0148
H 0.2273 0.0691 -0.1149
H 0.2185 0.2794 0.0062
H 0.0918 0.2962 0.2025
H -0.0412 0.1263 0.2930
H -0.0452 -0.0933 0.1887

Bonds of each atom but hydrogen, with their lengths:
C1: O2 0.1430, H11 0.1084, H12 0.1087, H13 0.1088
O2: C1 0.1430, C3 0.1346
C3: O2 0.1346, O4 0.1202, C5 0.1523
O4: C3 0.1202
C5: C3 0.1523, C6 0.1502, C10 0.1509, H14 0.1096
C6: C5 0.1502, C7 0.1337, H15 0.1080
C7: C6 0.1337, N8 0.1387, H16 0.1080
N8: C7 0.1387, C9 0.1384, H17 0.1002
C9: N8 0.1384, C10 0.1337, H18 0.1080
C10: C5 0.1509, C9 0.1337, H19 0.1079

Double bonds: C3=O4, C6=C7, C9=C10

SMILES: COC(=O)C1C=CNC=C1